**Enthalpies of homolysis (computed, gas phase, 298.15 K, machine-learned potential, ±0.6 kcal/mol)**

CC(=O)Oc1cnc([N+](=O)[O-])cn1:

bond: radicals formed | enthalpy of homolysis (kcal/mol)
C-C: [CH3] + O=[C]Oc1cnc([N+](=O)[O-])cn1 | 94.3
C-O: C[C]=O + [O]c1cnc([N+](=O)[O-])cn1 | 82.1
C-O: CC([O])=O + O=[N+]([O-])c1cn[c]cn1 | 98.8
C-H: [CH2]C(=O)Oc1cnc([N+](=O)[O-])cn1 + [H] | 98.6
C-H: CC(=O)Oc1[c]nc([N+](=O)[O-])cn1 + [H] | 109.5
C-H: CC(=O)Oc1cnc([N+](=O)[O-])[c]n1 + [H] | 110.4
C-N: CC(=O)Oc1cn[c]cn1 + O=[N+][O-] | 65.2

C=CC1CCC(CF)CC1:

C-C: [CH]=C + FCC1CC[CH]CC1 | 100.0
C-C: C=CC1CC[CH]CC1 + [CH2]F | 91.6
C-F: [CH2]C1CCC(C=C)CC1 + [F] | 113.2
C-H: [CH]=CC1CCC(CF)CC1 + [H] | 111.0
C-H: C=[C]C1CCC(CF)CC1 + [H] | 107.9
C-H: C=C[C]1CCC(CF)CC1 + [H] | 83.9
C-H: C=CC1[CH]CC(CF)CC1 + [H] | 99.5
C-H: C=CC1C[CH]C(CF)CC1 + [H] | 99.3
C-H: C=CC1CC[C](CF)CC1 + [H] | 97.8
C-H: C=CC1CCC([CH]F)CC1 + [H] | 99.9

CN1CCN(c2ccccc2)CC1:

C-N: [CH3] + c1ccc(N2CC[N]CC2)cc1 | 81.1
C-N: CN1CC[N]CC1 + [c]1ccccc1 | 95.8
C-H: [CH2]N1CCN(c2ccccc2)CC1 + [H] | 93.1
C-H: CN1[CH]CN(c2ccccc2)CC1 + [H] | 93.2
C-H: CN1C[CH]N(c2ccccc2)CC1 + [H] | 91.5
C-H: CN1CCN(c2[c]cccc2)CC1 + [H] | 111.3
C-H: CN1CCN(c2c[c]ccc2)CC1 + [H] | 112.2
C-H: CN1CCN(c2cc[c]cc2)CC1 + [H] | 113.4